Calculated electron affinities of radicals (gas phase, 298.15 K, ±0.6 kcal/mol)

radical,anion,electron affinity (kcal/mol)
[NH]C(=O)COC(=O)c1cccc(Br)c1,[NH-]C(=O)COC(=O)c1cccc(Br)c1,76.4
NC(=O)[CH]OC(=O)c1cccc(Br)c1,NC(=O)[CH-]OC(=O)c1cccc(Br)c1,44.3
CCC[N]C(=O)OCN,CCC[N-]C(=O)OCN,61.7